Electron affinities of radicals (computed, gas phase, 298.15 K, from a machine-learned potential, ±0.019 eV):

radical: anion, electron affinity (eV)
- CCO[CH]C(=O)O: CCO[CH-]C(=O)O, 1.403
- [CH2]C(=O)OC(C#CC)C=C: C=CC(C#CC)OC([CH2-])=O, 1.925
- COC(=O)[CH]C1CO1: COC(=O)[CH-]C1CO1, 1.984
- [O]c1nn[nH]n1: [O-]c1nn[nH]n1, 2.957
- OC1=N[N]N=N1: Oc1nn[n-]n1, 3.762